Reaction thermochemistry (computed, isolated molecules, 298.15 K, machine-learned potential, ±0.5 kcal/mol)

reaction	type	reaction enthalpy (kcal/mol)
C=CC=CF + [H][H] -> CCC=CF	hydrogenation of the C=C bond	-26.7
C=CC=CF + C=CC=C -> FC=CC1CC=CCC1	Diels-Alder reaction with 1,3-butadiene	-36.0